## Vibrations of CC(=O)[C@H]1C[C@H](Oc2ccccc2)[C@H]2CCC[C@@H]21, C16H20O2 (calculated, gas phase, harmonic)

Frequencies (harmonic, cm-1): 26, 40, 46, 58, 90, 98, 130, 134, 144, 197, 226, 241, 290, 303, 365, 420, 435, 457, 512, 528, 560, 574, 585, 603, 623, 644, 668, 703, 765, 765, 806, 833, 848, 862, 899, 900, 924, 962, 970, 971, 977, 993, 996, 998, 1014, 1024, 1044, 1054, 1076, 1086, 1104, 1134, 1141, 1162, 1170, 1172, 1194, 1195, 1203, 1239, 1247, 1265, 1274, 1276, 1300, 1309, 1317, 1326, 1329, 1334, 1355, 1360, 1370, 1380, 1395, 1406, 1433, 1473, 1484, 1485, 1491, 1492, 1503, 1520, 1532, 1636, 1652, 1771, 2987, 3004, 3025, 3037, 3039, 3043, 3048, 3067, 3068, 3094, 3108, 3109, 3121, 3122, 3162, 3182, 3189, 3203, 3210, 3222
Zero-point energy: 205.8 kcal/mol
Entropy at 298.15 K (vibrations below 60 cm^-1 counted as 60): 545.1 J/(mol K)
Rotational constants (GHz): 0.730, 0.230, 0.188